## Conformers, computed (isolated molecules, atoms numbered as in the SMILES, hydrogens last, ±0.4 kJ/mol)

### COc1cccc(NC(=O)CCN)c1

conformer: shape | energy above the lowest (kJ/mol)
1: C1-O2-C3-C4 -1°; C6-C7-N8-C9 3°; C7-N8-C9-O10 -1°; N8-C9-C11-C12 37°; C9-C11-C12-N13 -71°; hydrogen bond N8-H···N13 1.98 Å | 0.00
2: C1-O2-C3-C4 0°; C6-C7-N8-C9 177°; C7-N8-C9-O10 -1°; N8-C9-C11-C12 -38°; C9-C11-C12-N13 72°; hydrogen bond N8-H···N13 1.99 Å | 0.28
3: C1-O2-C3-C4 -180°; C6-C7-N8-C9 2°; C7-N8-C9-O10 0°; N8-C9-C11-C12 38°; C9-C11-C12-N13 -71°; hydrogen bond N8-H···N13 1.99 Å | 1.07
4: C1-O2-C3-C4 180°; C6-C7-N8-C9 -174°; C7-N8-C9-O10 -2°; N8-C9-C11-C12 -66°; C9-C11-C12-N13 66°; hydrogen bond N8-H···N13 2.16 Å | 5.29
5: C1-O2-C3-C4 -180°; C6-C7-N8-C9 -178°; C7-N8-C9-O10 -2°; N8-C9-C11-C12 162°; C9-C11-C12-N13 -62° | 7.03

### CC[C@]1(C(F)F)[C@H](O)[C@@H]2CCCS[C@H]2[C@@H]1[N+](=O)[O-]

1: C1-C2-C3-C4 -47°; C2-C3-C4-F5 -172°; C3-C7-O8-H26 69°; C14-C15-N16-O17 -42°; C7 on C9 equatorial; C15 on C14 equatorial | 0.00
2: C1-C2-C3-C4 58°; C2-C3-C4-F5 57°; C3-C7-O8-H26 -54°; C14-C15-N16-O17 139°; C7 on C9 equatorial; C15 on C14 equatorial | 0.28
3: C1-C2-C3-C4 62°; C2-C3-C4-F5 42°; C3-C7-O8-H26 -46°; C14-C15-N16-O17 -44°; C7 on C9 equatorial; C15 on C14 equatorial; hydrogen bond O8-H···O17 2.09 Å | 1.24
4: C1-C2-C3-C4 -47°; C2-C3-C4-F5 -60°; C3-C7-O8-H26 -51°; C14-C15-N16-O17 133°; C7 on C9 equatorial; C15 on C14 equatorial | 5.12
5: C1-C2-C3-C4 62°; C2-C3-C4-F5 -71°; C3-C7-O8-H26 70°; C14-C15-N16-O17 149°; C7 on C9 equatorial; C15 on C14 equatorial | 6.05

### CC[C@]1(C(F)F)[C@H]([N+](=O)[O-])[C@H]2SCCC[C@H]2[C@H]1O

1: C1-C2-C3-C4 49°; C2-C3-C4-F5 -74°; C3-C7-N8-O9 104°; C16-C17-O18-H35 -176°; C7 on C11 axial; C17 on C16 equatorial | 0.00
2: C1-C2-C3-C4 50°; C2-C3-C4-F5 46°; C3-C7-N8-O9 -77°; C16-C17-O18-H35 43°; C7 on C11 equatorial; C17 on C16 axial | 3.52
3: C1-C2-C3-C4 61°; C2-C3-C4-F5 -59°; C3-C7-N8-O9 -69°; C16-C17-O18-H35 56°; C7 on C11 equatorial; C17 on C16 axial | 6.72
4: C1-C2-C3-C4 -167°; C2-C3-C4-F5 -62°; C3-C7-N8-O9 97°; C16-C17-O18-H35 -178°; C7 on C11 axial; C17 on C16 equatorial | 7.92
5: C1-C2-C3-C4 -74°; C2-C3-C4-F5 79°; C3-C7-N8-O9 -114°; C16-C17-O18-H35 176° | 9.23

### CC[C@]1(C(F)F)[C@@H](O)[C@H]2CCCS[C@H]2[C@H]1[N+](=O)[O-]

1: C1-C2-C3-C4 47°; C2-C3-C4-F5 167°; C3-C7-O8-H26 59°; C14-C15-N16-O17 52°; hydrogen bond O8-H···O17 2.04 Å | 0.00
2: C1-C2-C3-C4 55°; C2-C3-C4-F5 53°; C3-C7-O8-H26 62°; C14-C15-N16-O17 -109°; hydrogen bond O8-H···O18 1.92 Å | 2.20
3: C1-C2-C3-C4 86°; C2-C3-C4-F5 -51°; C3-C7-O8-H26 60°; C14-C15-N16-O17 73°; hydrogen bond O8-H···O17 1.90 Å | 2.34
4: C1-C2-C3-C4 -177°; C2-C3-C4-F5 -50°; C3-C7-O8-H26 64°; C14-C15-N16-O17 -107°; hydrogen bond O8-H···O18 2.02 Å | 4.12
5: C1-C2-C3-C4 175°; C2-C3-C4-F5 52°; C3-C7-O8-H26 -68°; C14-C15-N16-O17 -127°; C7 on C9 axial; C15 on C14 equatorial | 5.25

### CC(C)(C)c1ccc2nc(S(C)(=O)=O)[nH]c2c1

1: C1-C2-C5-C6 -179°; N9-C10-S11-C12 -49° | 0.00
2: C1-C2-C5-C6 179°; N9-C10-S11-C12 -53° | 0.05

### C=C/C=C/C=C/C=C\[N+](=O)[O-]

1: C1-C2-C3-C4 -180°; C3-C4-C5-C6 -180°; C5-C6-C7-C8 -179°; C7-C8-N9-O10 178° | 0.00
2: C1-C2-C3-C4 -180°; C3-C4-C5-C6 14°; C5-C6-C7-C8 179°; C7-C8-N9-O10 1° | 12.55
3: C1-C2-C3-C4 -24°; C3-C4-C5-C6 180°; C5-C6-C7-C8 179°; C7-C8-N9-O10 -179° | 12.97
4: C1-C2-C3-C4 -28°; C3-C4-C5-C6 -21°; C5-C6-C7-C8 -179°; C7-C8-N9-O10 -178° | 26.02
5: C1-C2-C3-C4 27°; C3-C4-C5-C6 -17°; C5-C6-C7-C8 -179°; C7-C8-N9-O10 1° | 26.89